# Deprotonation enthalpies of FCC1CN=NN1 (calculated, isolated molecules, 298.15 K, machine-learned potential, ±1.8 kJ/mol)

| ion formed | atom | deprotonation enthalpy (kJ/mol) |
| --- | --- | --- |
| FCC1CN=N[N-]1 | N | 1478.2 |